Computed bond strengths (isolated molecules, 298.15 K, some bonds left out, ±0.5 kcal/mol):

**OC1CNCOC1**

| bond | radicals formed | bond dissociation enthalpy (kcal/mol) |
| --- | --- | --- |
| C-H | OC1CN[CH]OC1 + hydrogen atom, [H] | 94.6 |
| C-H | OC1[CH]OCNC1 + hydrogen atom, [H] | 96.0 |
| C-H | O[C]1CNCOC1 + hydrogen atom, [H] | 97.7 |
| C-O | hydroxyl radical, [OH] + [CH]1CNCOC1 | 98.0 |
| N-H | OC1C[N]COC1 + hydrogen atom, [H] | 99.3 |
| O-H | [O]C1CNCOC1 + hydrogen atom, [H] | 104.8 |

**FC1CCC(Br)C1**

| bond | radicals formed | bond dissociation enthalpy (kcal/mol) |
| --- | --- | --- |
| C-Br | FC1C[CH]CC1 + bromine atom, [Br] | 68.7 |
| C-H | FC1C[CH]C(Br)C1 + hydrogen atom, [H] | 95.4 |
| C-H | FC1[CH]C(Br)CC1 + hydrogen atom, [H] | 95.7 |
| C-H | FC1CC[C](Br)C1 + hydrogen atom, [H] | 96.2 |
| C-H | FC1[CH]CC(Br)C1 + hydrogen atom, [H] | 98.4 |
| C-H | F[C]1CCC(Br)C1 + hydrogen atom, [H] | 99.0 |
| C-F | fluorine atom, [F] + BrC1C[CH]CC1 | 112.3 |

**C=CNC(C=C)B(O)O**

| bond | radicals formed | bond dissociation enthalpy (kcal/mol) |
| --- | --- | --- |
| C-N | C=C[NH] + C=C[CH]B(O)O | 54.6 |
| C-H | C=CN[C](C=C)B(O)O + hydrogen atom, [H] | 75.0 |
| C-C | C=CN[CH]B(O)O + vinyl radical, [CH]=C | 81.4 |
| C-B | C=C[CH]NC=C + O[B]O | 81.5 |
| N-H | C=C[N]C(C=C)B(O)O + hydrogen atom, [H] | 85.9 |
| C-N | vinyl radical, [CH]=C + C=CC([NH])B(O)O | 99.4 |
| C-H | C=[C]NC(C=C)B(O)O + hydrogen atom, [H] | 108.2 |
| C-H | C=[C]C(NC=C)B(O)O + hydrogen atom, [H] | 109.3 |
| C-H | [CH]=CC(NC=C)B(O)O + hydrogen atom, [H] | 110.5 |
| C-H | [CH]=CNC(C=C)B(O)O + hydrogen atom, [H] | 113.9 |
| B-O | C=CNC([B]O)C=C + hydroxyl radical, [OH] | 152.0 |

**CC(CC=O)CCN**

| bond | radicals formed | bond dissociation enthalpy (kcal/mol) |
| --- | --- | --- |
| C-C | C[CH]CCN + [CH2]C=O | 81.5 |
| C-C | [CH2]C(C)CC=O + [CH2]N | 82.5 |
| C-C | [CH2]C(C)CCN + formyl radical, [CH]=O | 84.7 |
| C-N | [CH2]CC(C)CC=O + amino radical, [NH2] | 85.4 |
| C-C | methyl radical, [CH3] + NCC[CH]CC=O | 87.8 |
| C-C | C[CH]CC=O + [CH2]CN | 88.3 |
| C-H | CC([CH]C=O)CCN + hydrogen atom, [H] | 89.0 |
| C-H | CC(C[C]=O)CCN + hydrogen atom, [H] | 89.3 |
| C-H | CC(C[CH]N)CC=O + hydrogen atom, [H] | 91.5 |
| C-H | C[C](CC=O)CCN + hydrogen atom, [H] | 97.4 |
| C-H | CC([CH]CN)CC=O + hydrogen atom, [H] | 99.9 |
| N-H | CC(CC=O)CC[NH] + hydrogen atom, [H] | 100.5 |
| C-H | [CH2]C(CC=O)CCN + hydrogen atom, [H] | 101.7 |

**CCc1ccc(N)s1**

| bond | radicals formed | bond dissociation enthalpy (kcal/mol) |
| --- | --- | --- |
| C-C | methyl radical, [CH3] + [CH2]c1ccc(N)s1 | 73.0 |
| N-H | CCc1ccc([NH])s1 + hydrogen atom, [H] | 79.5 |
| C-H | C[CH]c1ccc(N)s1 + hydrogen atom, [H] | 82.8 |
| C-H | [CH2]Cc1ccc(N)s1 + hydrogen atom, [H] | 101.6 |
| C-N | CCc1cc[c]s1 + amino radical, [NH2] | 104.3 |
| C-C | ethyl radical, [CH2]C + Nc1cc[c]s1 | 107.0 |
| C-H | CCc1[c]cc(N)s1 + hydrogen atom, [H] | 114.8 |
| C-H | CCc1c[c]c(N)s1 + hydrogen atom, [H] | 115.8 |

**NCC(CS)C(F)(F)F**

| bond | radicals formed | bond dissociation enthalpy (kcal/mol) |
| --- | --- | --- |
| C-S | [CH2]C(CN)C(F)(F)F + sulfanyl radical, [SH] | 75.5 |
| C-C | [CH2]N + FC(F)(F)[CH]CS | 83.3 |
| C-C | NC[CH]C(F)(F)F + [CH2]S | 84.9 |
| S-H | NCC(C[S])C(F)(F)F + hydrogen atom, [H] | 87.1 |
| C-N | amino radical, [NH2] + [CH2]C(CS)C(F)(F)F | 87.3 |
| C-H | N[CH]C(CS)C(F)(F)F + hydrogen atom, [H] | 92.1 |
| C-H | NCC([CH]S)C(F)(F)F + hydrogen atom, [H] | 94.5 |
| C-C | NC[CH]CS + F[C](F)F | 98.2 |
| C-H | NC[C](CS)C(F)(F)F + hydrogen atom, [H] | 98.5 |
| N-H | [NH]CC(CS)C(F)(F)F + hydrogen atom, [H] | 100.8 |
| C-F | NCC(CS)[C](F)F + fluorine atom, [F] | 127.3 |

**CCC1C=CC=CC=C1**

| bond | radicals formed | bond dissociation enthalpy (kcal/mol) |
| --- | --- | --- |
| C-C | ethyl radical, [CH2]C + [CH]1C=CC=CC=C1 | 63.2 |
| C-H | CC[C]1C=CC=CC=C1 + hydrogen atom, [H] | 73.8 |
| C-C | methyl radical, [CH3] + [CH2]C1C=CC=CC=C1 | 90.2 |
| C-H | C[CH]C1C=CC=CC=C1 + hydrogen atom, [H] | 99.5 |
| C-H | [CH2]CC1C=CC=CC=C1 + hydrogen atom, [H] | 101.2 |
| C-H | CCC1C=[C]C=CC=C1 + hydrogen atom, [H] | 107.1 |
| C-H | CCC1C=C[C]=CC=C1 + hydrogen atom, [H] | 108.1 |
| C-H | CCC1[C]=CC=CC=C1 + hydrogen atom, [H] | 109.2 |

**C=Cc1ccc(O)nn1**

| bond | radicals formed | bond dissociation enthalpy (kcal/mol) |
| --- | --- | --- |
| O-H | C=Cc1ccc([O])nn1 + hydrogen atom, [H] | 95.6 |
| C-H | C=[C]c1ccc(O)nn1 + hydrogen atom, [H] | 106.7 |
| C-H | [CH]=Cc1ccc(O)nn1 + hydrogen atom, [H] | 110.7 |
| C-H | C=Cc1[c]cc(O)nn1 + hydrogen atom, [H] | 110.9 |
| C-H | C=Cc1c[c]c(O)nn1 + hydrogen atom, [H] | 113.0 |
| C-C | vinyl radical, [CH]=C + Oc1cc[c]nn1 | 114.4 |
| C-O | C=Cc1cc[c]nn1 + hydroxyl radical, [OH] | 115.9 |